Conformers (calculated, gas phase, atoms numbered as in the SMILES, hydrogens last, from a machine-learned potential, ±0.1 kcal/mol):

C[C@@H](C(=O)O[C@H]1CCC[C@@H]2CSCC[C@@H]21)c1cnco1:

conformer: shape | energy above the lowest (kcal/mol)
- 1: C1-C2-C3-O4 2°; C2-C3-O5-C6 -173°; C3-O5-C6-C7 79°; C1-C2-C16-C17 121°; O5 on C6 axial; C11 on C10 equatorial; C14 on C15 axial; C9 on C10 axial; C6 on C15 equatorial | 0.00
- 2: C1-C2-C3-O4 -31°; C2-C3-O5-C6 -179°; C3-O5-C6-C7 78°; C1-C2-C16-C17 122°; O5 on C6 axial; C11 on C10 equatorial; C14 on C15 axial; C9 on C10 axial; C6 on C15 equatorial | 0.29
- 3: C1-C2-C3-O4 95°; C2-C3-O5-C6 175°; C3-O5-C6-C7 157°; C1-C2-C16-C17 -110°; O5 on C6 axial; C11 on C10 equatorial; C14 on C15 axial; C9 on C10 axial; C6 on C15 equatorial | 0.84
- 4: C1-C2-C3-O4 14°; C2-C3-O5-C6 -176°; C3-O5-C6-C7 154°; C1-C2-C16-C17 -25°; O5 on C6 axial; C11 on C10 equatorial; C14 on C15 axial; C9 on C10 axial; C6 on C15 equatorial | 1.01
- 5: C1-C2-C3-O4 -103°; C2-C3-O5-C6 -177°; C3-O5-C6-C7 86°; C1-C2-C16-C17 -102°; O5 on C6 axial; C11 on C10 equatorial; C14 on C15 axial; C9 on C10 axial; C6 on C15 equatorial | 1.50

C[C@@H](C(=O)c1cccc(C[N+](=O)[O-])c1)c1nc(F)ns1:

- 1: C1-C2-C3-O4 100°; C2-C3-C5-C6 174°; C8-C9-C10-N11 -96°; C9-C10-N11-O12 104°; C1-C2-C15-N16 74° | 0.00
- 2: C1-C2-C3-O4 17°; C2-C3-C5-C6 -176°; C8-C9-C10-N11 -95°; C9-C10-N11-O12 -81°; C1-C2-C15-N16 130° | 0.98
- 3: C1-C2-C3-O4 8°; C2-C3-C5-C6 -177°; C8-C9-C10-N11 93°; C9-C10-N11-O12 75°; C1-C2-C15-N16 113° | 1.36
- 4: C1-C2-C3-O4 21°; C2-C3-C5-C6 -4°; C8-C9-C10-N11 82°; C9-C10-N11-O12 -84°; C1-C2-C15-N16 128° | 1.39

C[C@@H](C(=O)c1ncsn1)C(F)F:

- 1: C1-C2-C3-O4 89°; C2-C3-C5-N6 179°; C1-C2-C10-F11 58° | 0.00
- 2: C1-C2-C3-O4 91°; C2-C3-C5-N6 -2°; C1-C2-C10-F11 174° | 0.45
- 3: C1-C2-C3-O4 113°; C2-C3-C5-N6 167°; C1-C2-C10-F11 71° | 1.12
- 4: C1-C2-C3-O4 -104°; C2-C3-C5-N6 176°; C1-C2-C10-F11 71° | 1.41
- 5: C1-C2-C3-O4 -105°; C2-C3-C5-N6 -2°; C1-C2-C10-F11 -171° | 1.82